Electron affinities of radicals (computed, gas phase, 298.15 K, ±0.6 kcal/mol):

radical: anion; electron affinity (kcal/mol)
O=[N+]([O-])c1ccc(C2=CC=N[N]2)cc1: O=[N+]([O-])c1ccc(-c2ccn[n-]2)cc1; 81.6
COC(=O)c1ccc2cc(C([O])=O)oc2c1: COC(=O)c1ccc2cc(C(=O)[O-])oc2c1; 93.8